Geometry, computed (gas phase, Å, at the energy minimum):

**C1CC[C@H]2N[C@@H]3CCNC[C@H]3[C@H]2NC1, C11H21N3**

Rotational constants (GHz): 1.478, 0.455, 0.379

35
C1CC[C@H]2N[C@@H]3CCNC[C@H]3[C@H]2NC1 C11H21N3
C -0.523 3.240 -1.185
C 0.360 3.312 0.056
C 0.057 2.221 1.083
C 0.817 0.921 0.868
N 0.370 -0.097 1.859
C -0.226 -1.180 1.079
C -0.254 -2.547 1.720
C -0.795 -3.545 0.684
N -0.103 -3.539 -0.603
C -0.022 -2.202 -1.199
C 0.568 -1.206 -0.217
C 0.657 0.282 -0.559
N -0.473 0.710 -1.368
C -0.321 1.994 -2.040
H -1.570 3.283 -0.867
H -0.354 4.118 -1.814
H 0.216 4.289 0.521
H 1.415 3.265 -0.234
H -1.016 2.009 1.100
H 0.306 2.568 2.087
H 1.880 1.125 1.028
H 1.181 -0.470 2.336
H -1.263 -0.898 0.844
H 0.763 -2.832 2.010
H -0.873 -2.557 2.619
H -0.763 -4.559 1.081
H -1.846 -3.313 0.489
H 0.835 -3.900 -0.474
H -1.028 -1.892 -1.483
H 0.563 -2.263 -2.118
H 1.579 -1.545 0.047
H 1.545 0.493 -1.156
H -1.338 0.685 -0.843
H -1.025 2.023 -2.875
H 0.681 2.007 -2.476

**CCO[C@H]1CC[C@H]2N[C@](C(=O)OC)(N(CC)C3CCC3)O[C@H]21, C16H28N2O4**

Rotational constants (GHz): 0.448, 0.221, 0.184

50
CCO[C@H]1CC[C@H]2N[C@](C(=O)OC)(N(CC)C3CCC3)O[C@H]21 C16H28N2O4
C 3.024 -3.227 1.274
C 2.537 -3.375 -0.146
O 1.493 -2.441 -0.344
C 0.966 -2.441 -1.654
C -0.080 -3.539 -1.832
C -1.274 -3.045 -0.993
C -1.186 -1.513 -1.037
N -0.952 -0.895 0.271
C -0.137 0.251 -0.019
C 0.859 0.457 1.140
O 0.926 -0.244 2.118
O 1.628 1.529 0.935
C 2.564 1.793 1.985
N -0.974 1.398 -0.298
C -0.366 2.471 -1.088
C -1.008 2.572 -2.462
C -1.770 1.811 0.838
C -2.913 2.817 0.627
C -2.657 3.314 2.068
C -1.230 2.730 1.973
O 0.643 -0.029 -1.186
C 0.106 -1.181 -1.801
H 3.376 -2.212 1.448
H 3.839 -3.923 1.469
H 2.216 -3.428 1.976
H 3.343 -3.174 -0.861
H 2.180 -4.395 -0.327
H 1.780 -2.486 -2.385
H -0.355 -3.601 -2.887
H 0.283 -4.520 -1.530
H -2.222 -3.416 -1.376
H -1.184 -3.386 0.038
H -2.054 -1.048 -1.499
H -0.394 -1.519 0.844
H 3.138 2.651 1.653
H 2.037 2.016 2.909
H 3.210 0.932 2.140
H 0.702 2.299 -1.193
H -0.476 3.419 -0.557
H -0.855 1.643 -3.010
H -0.571 3.390 -3.037
H -2.081 2.740 -2.375
H -2.171 0.903 1.286
H -2.636 3.585 -0.095
H -3.893 2.420 0.371
H -2.753 4.380 2.257
H -3.261 2.768 2.790
H -0.528 3.471 1.589
H -0.805 2.252 2.854
H -0.062 -0.974 -2.860

**CCO[C@H]1CC[C@H]2N[C@](C(=O)OC)(N(CC)C3CCC3)O[C@@H]21, C16H28N2O4**

Rotational constants (GHz): 0.436, 0.182, 0.170

50
CCO[C@H]1CC[C@H]2N[C@](C(=O)OC)(N(CC)C3CCC3)O[C@@H]21 C16H28N2O4
C -5.068 -0.919 -1.930
C -3.958 -0.340 -1.088
O -3.919 -1.050 0.140
C -2.922 -0.561 1.000
C -2.973 -1.350 2.345
C -1.502 -1.676 2.767
C -0.756 -0.697 1.886
N 0.641 -0.768 1.474
C 0.627 -0.197 0.103
C 1.164 -1.263 -0.874
O 1.443 -2.391 -0.544
O 1.182 -0.827 -2.126
C 1.587 -1.809 -3.086
N 1.320 1.057 -0.051
C 0.698 2.127 0.746
C 0.773 3.485 0.065
C 2.729 0.919 0.301
C 3.673 2.111 0.054
C 4.794 1.084 -0.203
C 3.691 0.066 -0.560
O -0.751 0.003 -0.284
C -1.493 -0.833 0.587
H -4.886 -1.975 -2.123
H -6.023 -0.822 -1.419
H -5.128 -0.397 -2.884
H -4.132 0.723 -0.889
H -2.992 -0.424 -1.597
H -3.064 0.515 1.162
H -3.555 -2.255 2.182
H -3.480 -0.764 3.107
H -1.242 -2.704 2.509
H -1.335 -1.537 3.832
H -0.944 0.310 2.273
H 0.923 -1.741 1.385
H 0.920 -2.667 -3.053
H 2.603 -2.138 -2.879
H 1.531 -1.314 -4.048
H -0.353 1.880 0.870
H 1.147 2.166 1.746
H 0.205 4.215 0.643
H 1.791 3.851 -0.024
H 0.342 3.420 -0.932
H 2.826 0.603 1.349
H 3.406 2.614 -0.874
H 3.800 2.842 0.850
H 5.305 0.810 0.719
H 5.530 1.319 -0.966
H 3.838 -0.978 -0.293
H 3.428 0.153 -1.613
H -1.441 -1.876 0.241

**CCO[C@H]1CC[C@H]2N[C@@](C(=O)OC)(N(CC)C3CCC3)O[C@@H]21, C16H28N2O4**

Rotational constants (GHz): 0.360, 0.199, 0.188

50
CCO[C@H]1CC[C@H]2N[C@@](C(=O)OC)(N(CC)C3CCC3)O[C@@H]21 C16H28N2O4
C -3.822 -0.078 -3.335
C -3.142 0.169 -2.011
O -3.498 -0.886 -1.131
C -2.922 -0.729 0.142
C -3.403 -1.889 1.065
C -2.160 -2.418 1.853
C -1.215 -1.249 1.664
N 0.234 -1.288 1.688
C 0.590 -0.082 0.927
C 0.557 1.146 1.872
O 0.918 1.080 3.021
O 0.073 2.250 1.306
C 0.059 3.393 2.172
N 1.887 -0.208 0.365
C 2.048 -1.387 -0.492
C 3.086 -2.345 0.064
C 2.487 1.014 -0.132
C 3.931 0.990 -0.666
C 3.523 2.136 -1.622
C 2.052 1.694 -1.454
O -0.469 0.082 -0.054
C -1.422 -0.931 0.213
H -3.580 0.718 -4.038
H -4.902 -0.114 -3.207
H -3.493 -1.026 -3.758
H -2.054 0.208 -2.127
H -3.459 1.125 -1.580
H -3.189 0.253 0.552
H -4.177 -1.537 1.743
H -3.841 -2.661 0.437
H -1.749 -3.314 1.389
H -2.393 -2.642 2.891
H -1.605 -0.403 2.255
H 0.634 -1.192 2.614
H 1.071 3.645 2.480
H -0.540 3.188 3.055
H -0.377 4.194 1.586
H 2.323 -1.069 -1.500
H 1.091 -1.896 -0.580
H 3.230 -3.191 -0.608
H 4.043 -1.843 0.200
H 2.758 -2.718 1.032
H 2.449 1.759 0.664
H 4.134 0.081 -1.230
H 4.735 1.156 0.048
H 3.944 2.126 -2.623
H 3.700 3.111 -1.171
H 1.775 0.951 -2.202
H 1.272 2.449 -1.393
H -1.189 -1.821 -0.387

**c1nc(OC2CCC2)cc2c1CCCC2, C13H17NO**

Rotational constants (GHz): 2.061, 0.271, 0.248

32
c1nc(OC2CCC2)cc2c1CCCC2 C13H17NO
C 0.771 0.412 1.343
N -0.171 -0.509 1.092
C -0.768 -0.436 -0.085
O -1.727 -1.333 -0.401
C -2.014 -2.322 0.577
C -3.076 -3.327 0.131
C -2.256 -4.414 0.868
C -1.026 -3.480 0.771
C -0.465 0.525 -1.052
C 0.512 1.465 -0.778
C 1.156 1.415 0.470
C 2.209 2.421 0.868
C 2.796 3.144 -0.337
C 1.674 3.660 -1.227
C 0.896 2.490 -1.816
H 1.250 0.334 2.313
H -2.256 -1.846 1.526
H -3.022 -3.463 -0.948
H -4.106 -3.151 0.429
H -2.186 -5.392 0.400
H -2.585 -4.533 1.898
H -0.338 -3.418 1.608
H -0.474 -3.655 -0.152
H -0.995 0.517 -1.994
H 2.992 1.922 1.441
H 1.760 3.162 1.536
H 3.422 2.455 -0.912
H 3.437 3.960 -0.005
H 2.067 4.282 -2.031
H 1.004 4.288 -0.632
H 0.001 2.833 -2.335
H 1.519 1.993 -2.567